**Calculated conformers (isolated molecules, atoms numbered as in the SMILES, hydrogens last, machine-learned potential, ±0.4 kJ/mol)**

O[C@@H](c1cccnn1)[C@@H]1CNCCCS1

conformer: shape | relative energy (kJ/mol)
1: H16-O1-C2-C3 -166°; O1-C2-C3-C4 17°; O1-C2-C9-C10 67°; hydrogen bond O1-H···N11 1.90 Å | 0.00
2: H16-O1-C2-C3 -21°; O1-C2-C3-C4 -154°; O1-C2-C9-C10 -61°; hydrogen bond O1-H···N8 2.01 Å | 7.18
3: H16-O1-C2-C3 -6°; O1-C2-C3-C4 -175°; O1-C2-C9-C10 62°; hydrogen bond O1-H···N8 1.93 Å | 7.59
4: H16-O1-C2-C3 -172°; O1-C2-C3-C4 36°; O1-C2-C9-C10 -180° | 8.29
5: H16-O1-C2-C3 -78°; O1-C2-C3-C4 9°; O1-C2-C9-C10 75° | 8.57

CSC#Cc1ccccc1[Si](C)(C)C

conformer: shape; relative energy (kJ/mol)
1: C9-C10-Si11-C12 -1°; 0.00
2: C9-C10-Si11-C12 117°; 0.76
3: C9-C10-Si11-C12 -1°; 1.22
4: C9-C10-Si11-C12 118°; 1.38

COc1nc(B(O)O)nn1C=O

conformer: shape | relative energy (kJ/mol)
1: C1-O2-C3-N4 0°; N4-C5-B6-O7 0°; C5-B6-O7-H16 0°; C5-B6-O8-H17 0°; N9-N10-C11-O12 0° | 0.00
2: C1-O2-C3-N4 0°; N4-C5-B6-O7 3°; C5-B6-O7-H16 -180°; C5-B6-O8-H17 -179°; N9-N10-C11-O12 179° | 22.92

N[C@@H](O)C(=O)OCF

1: H9-N1-C2-O3 -56°; N1-C2-O3-H12 86°; N1-C2-C4-O5 -91°; C2-C4-O6-C7 -178°; C4-O6-C7-F8 -84°; hydrogen bond O3-H···O5 2.24 Å | 0.00
2: H9-N1-C2-O3 -60°; N1-C2-O3-H12 68°; N1-C2-C4-O5 115°; C2-C4-O6-C7 -177°; C4-O6-C7-F8 87° | 5.33
3: H9-N1-C2-O3 62°; N1-C2-O3-H12 81°; N1-C2-C4-O5 -86°; C2-C4-O6-C7 -177°; C4-O6-C7-F8 -178° | 5.89
4: H9-N1-C2-O3 107°; N1-C2-O3-H12 20°; N1-C2-C4-O5 -4°; C2-C4-O6-C7 179°; C4-O6-C7-F8 83°; hydrogen bond N1-H···O5 2.20 Å | 8.11
5: H9-N1-C2-O3 76°; N1-C2-O3-H12 44°; N1-C2-C4-O5 43°; C2-C4-O6-C7 180°; C4-O6-C7-F8 -83° | 10.00

CO[C@@H]1C[C@@H]([C@@H](CC=O)c2ccccc2Br)[C@@H](O)CC[C@@H]1F

1: C1-O2-C3-C4 -152°; C4-C5-C6-C7 178°; C5-C6-C7-C8 -91°; C6-C7-C8-O9 4°; C5-C6-C10-C11 -34°; hydrogen bond O18-H···O9 2.01 Å | 0.00
2: C1-O2-C3-C4 -159°; C4-C5-C6-C7 177°; C5-C6-C7-C8 -180°; C6-C7-C8-O9 123°; C5-C6-C10-C11 -61° | 11.30
3: C1-O2-C3-C4 -153°; C4-C5-C6-C7 -63°; C5-C6-C7-C8 -72°; C6-C7-C8-O9 -8°; C5-C6-C10-C11 -82° | 12.81
4: C1-O2-C3-C4 -78°; C4-C5-C6-C7 -178°; C5-C6-C7-C8 -90°; C6-C7-C8-O9 130°; C5-C6-C10-C11 116° | 13.83
5: C1-O2-C3-C4 76°; C4-C5-C6-C7 81°; C5-C6-C7-C8 82°; C6-C7-C8-O9 -116°; C5-C6-C10-C11 -25°; hydrogen bond O18-H···O9 1.95 Å | 15.61

CO[C@@H]1C[C@@H]([C@H](CC=O)c2ccccc2Br)[C@@H](O)CC[C@@H]1F

1: C1-O2-C3-C4 -159°; C4-C5-C6-C7 51°; C5-C6-C7-C8 167°; C6-C7-C8-O9 -7°; C5-C6-C10-C11 100° | 0.00
2: C1-O2-C3-C4 -63°; C4-C5-C6-C7 -51°; C5-C6-C7-C8 85°; C6-C7-C8-O9 -139°; C5-C6-C10-C11 71° | 1.82
3: C1-O2-C3-C4 -66°; C4-C5-C6-C7 43°; C5-C6-C7-C8 75°; C6-C7-C8-O9 -2°; C5-C6-C10-C11 97°; hydrogen bond O18-H···O9 1.99 Å | 6.30
4: C1-O2-C3-C4 -152°; C4-C5-C6-C7 -50°; C5-C6-C7-C8 -65°; C6-C7-C8-O9 95°; C5-C6-C10-C11 40° | 10.41
5: C1-O2-C3-C4 74°; C4-C5-C6-C7 65°; C5-C6-C7-C8 169°; C6-C7-C8-O9 -112°; C5-C6-C10-C11 95° | 14.28